# Conformers of O=S(=O)(c1cccc2ccncc12)C1CC1, calculated (isolated molecules, atoms numbered as in the SMILES, hydrogens last, ±0.4 kJ/mol)

conformer: shape, energy above the lowest (kJ/mol)
- 1: O1-S2-C4-C5 -4°; O1-S2-C14-C15 -33°, 0.00
- 2: O1-S2-C4-C5 -146°; O1-S2-C14-C15 41°, 2.64